Bond strengths, computed (isolated molecules, 298.15 K, ±0.5 kcal/mol)

CN(C)c1cc(C(=O)O)cc(CO)n1:

bond: radicals formed | bond dissociation enthalpy (kcal/mol)
- C-N: methyl radical, [CH3] + C[N]c1cc(C(=O)O)cc(CO)n1 | 74.7
- C-N: C[N]C + O=C(O)c1c[c]nc(CO)c1 | 98.5
- C-C: CN(C)c1c[c]cc(CO)n1 + O=[C]O | 105.1
- C-O: CN(C)c1cc([C]=O)cc(CO)n1 + hydroxyl radical, [OH] | 110.1
- C-C: CN(C)c1cc(C(=O)O)c[c]n1 + [CH2]O | 97.4
- C-O: [CH2]c1cc(C(=O)O)cc(N(C)C)n1 + hydroxyl radical, [OH] | 89.5
- C-H: [CH2]N(C)c1cc(C(=O)O)cc(CO)n1 + hydrogen atom, [H] | 90.8
- C-H: CN(C)c1[c]c(C(=O)O)cc(CO)n1 + hydrogen atom, [H] | 113.6
- O-H: CN(C)c1cc(C([O])=O)cc(CO)n1 + hydrogen atom, [H] | 109.9
- C-H: CN(C)c1cc(C(=O)O)[c]c(CO)n1 + hydrogen atom, [H] | 115.9
- C-H: CN(C)c1cc(C(=O)O)cc([CH]O)n1 + hydrogen atom, [H] | 79.2
- O-H: CN(C)c1cc(C(=O)O)cc(C[O])n1 + hydrogen atom, [H] | 106.4

FC(F)(F)c1csc(Br)n1:

- C-F: fluorine atom, [F] + F[C](F)c1csc(Br)n1 | 120.1
- C-C: F[C](F)F + Brc1n[c]cs1 | 110.6
- C-Br: FC(F)(F)c1cs[c]n1 + bromine atom, [Br] | 78.7
- C-H: FC(F)(F)c1[c]sc(Br)n1 + hydrogen atom, [H] | 119.9

CCCCN[N+](=O)[O-]:

- C-C: methyl radical, [CH3] + [CH2]CCN[N+](=O)[O-] | 89.2
- C-C: ethyl radical, [CH2]C + [CH2]CN[N+](=O)[O-] | 89.8
- C-C: [CH2]CC + [CH2]N[N+](=O)[O-] | 84.2
- C-N: [CH2]CCC + [NH][N+](=O)[O-] | 91.4
- C-H: [CH2]CCCN[N+](=O)[O-] + hydrogen atom, [H] | 101.8
- C-H: C[CH]CCN[N+](=O)[O-] + hydrogen atom, [H] | 98.4
- C-H: CC[CH]CN[N+](=O)[O-] + hydrogen atom, [H] | 99.7
- C-H: CCC[CH]N[N+](=O)[O-] + hydrogen atom, [H] | 94.0
- N-H: CCCC[N][N+](=O)[O-] + hydrogen atom, [H] | 100.0
- N-N: CCCC[NH] + O=[N+][O-] | 50.8

c1noc2c1OCNC2:

- C-H: [c]1noc2c1OCNC2 + hydrogen atom, [H] | 117.5
- C-H: [CH]1NCc2oncc2O1 + hydrogen atom, [H] | 96.7
- N-H: c1noc2c1OC[N]C2 + hydrogen atom, [H] | 100.8
- C-H: [CH]1NCOc2cnoc21 + hydrogen atom, [H] | 82.6

c1ccc(OCSSCOc2ccccc2)cc1:

- C-O: phenyl radical, [c]1ccccc1 + [O]CSSCOc1ccccc1 | 100.5
- C-O: phenoxy radical, [O]c1ccccc1 + [CH2]SSCOc1ccccc1 | 60.9
- C-S: [CH2]Oc1ccccc1 + [S]SCOc1ccccc1 | 58.8
- S-S: [S]COc1ccccc1 + [S]COc1ccccc1 | 65.9
- C-H: [c]1ccc(OCSSCOc2ccccc2)cc1 + hydrogen atom, [H] | 113.6
- C-H: [c]1cccc(OCSSCOc2ccccc2)c1 + hydrogen atom, [H] | 112.5
- C-H: [c]1ccccc1OCSSCOc1ccccc1 + hydrogen atom, [H] | 111.7
- C-H: [CH](Oc1ccccc1)SSCOc1ccccc1 + hydrogen atom, [H] | 92.7

CC(=O)OCCCCCl:

- C-C: methyl radical, [CH3] + O=[C]OCCCCCl | 94.0
- C-O: acetyl radical, C[C]=O + [O]CCCCCl | 99.8
- C-O: CC([O])=O + [CH2]CCCCl | 89.2
- C-C: [CH2]OC(C)=O + [CH2]CCCl | 89.9
- C-C: [CH2]COC(C)=O + [CH2]CCl | 90.4
- C-C: [CH2]CCOC(C)=O + [CH2]Cl | 89.0
- C-Cl: [CH2]CCCOC(C)=O + chlorine atom, [Cl] | 85.2
- C-H: [CH2]C(=O)OCCCCCl + hydrogen atom, [H] | 98.7
- C-H: CC(=O)O[CH]CCCCl + hydrogen atom, [H] | 98.0
- C-H: CC(=O)OC[CH]CCCl + hydrogen atom, [H] | 100.1
- C-H: CC(=O)OCC[CH]CCl + hydrogen atom, [H] | 98.6
- C-H: CC(=O)OCCC[CH]Cl + hydrogen atom, [H] | 97.2

c1cc2c(o1)OCCC2:

- C-H: [c]1cc2c(o1)OCCC2 + hydrogen atom, [H] | 120.5
- C-H: [c]1coc2c1CCCO2 + hydrogen atom, [H] | 119.2
- C-H: [CH]1CCc2ccoc2O1 + hydrogen atom, [H] | 97.0
- C-H: [CH]1COc2occc2C1 + hydrogen atom, [H] | 100.1
- C-H: [CH]1CCOc2occc21 + hydrogen atom, [H] | 88.1

CCC1CCC(C(C)(C)C)CC1OC:

- C-C: methyl radical, [CH3] + [CH2]C1CCC(C(C)(C)C)CC1OC | 89.1
- C-C: ethyl radical, [CH2]C + COC1[CH]CCC(C(C)(C)C)C1 | 88.5
- C-C: CCC1CC[CH]CC1OC + tert-butyl radical, C[C](C)C | 83.5
- C-C: CCC1CCC([C](C)C)CC1OC + methyl radical, [CH3] | 85.7
- C-O: CCC1[CH]CC(C(C)(C)C)CC1 + methoxy radical, C[O] | 86.5
- C-O: CCC1CCC(C(C)(C)C)CC1[O] + methyl radical, [CH3] | 83.1
- C-H: [CH2]CC1CCC(C(C)(C)C)CC1OC + hydrogen atom, [H] | 100.9
- C-H: C[CH]C1CCC(C(C)(C)C)CC1OC + hydrogen atom, [H] | 98.7
- C-H: CC[C]1CCC(C(C)(C)C)CC1OC + hydrogen atom, [H] | 98.2
- C-H: CCC1[CH]CC(C(C)(C)C)CC1OC + hydrogen atom, [H] | 98.7
- C-H: CCC1C[CH]C(C(C)(C)C)CC1OC + hydrogen atom, [H] | 98.4
- C-H: CCC1CC[C](C(C)(C)C)CC1OC + hydrogen atom, [H] | 97.4
- C-H: [CH2]C(C)(C)C1CCC(CC)C(OC)C1 + hydrogen atom, [H] | 101.8
- C-H: CCC1CCC(C(C)(C)C)[CH]C1OC + hydrogen atom, [H] | 98.4
- C-H: CCC1CCC(C(C)(C)C)C[C]1OC + hydrogen atom, [H] | 95.5
- C-H: [CH2]OC1CC(C(C)(C)C)CCC1CC + hydrogen atom, [H] | 95.0